# Vibrations, calculated (gas phase, harmonic)

## CN(/C=N/O)c1cnc(NS(=O)(=O)c2cc([P@@](C)CN)ns2)cn1, C11H16N7O3PS2

Frequencies (harmonic, cm-1): 15, 25, 27, 40, 53, 67, 77, 94, 106, 111, 128, 139, 152, 164, 178, 181, 187, 197, 237, 251, 265, 293, 318, 320, 333, 343, 359, 369, 394, 404, 409, 428, 440, 442, 446, 506, 541, 557, 576, 603, 644, 660, 664, 680, 697, 719, 737, 786, 817, 823, 827, 870, 878, 887, 901, 913, 916, 920, 926, 959, 977, 991, 1022, 1047, 1055, 1100, 1117, 1150, 1155, 1170, 1203, 1214, 1274, 1284, 1286, 1307, 1317, 1323, 1326, 1360, 1373, 1383, 1393, 1416, 1448, 1464, 1468, 1470, 1471, 1476, 1510, 1513, 1525, 1533, 1585, 1636, 1675, 1698, 3025, 3040, 3040, 3084, 3108, 3130, 3139, 3181, 3204, 3206, 3211, 3227, 3474, 3536, 3572, 3854
Zero-point energy: 8.043 eV
Entropy at 298.15 K (vibrations below 60 cm^-1 counted as 60): 705.1 J/(mol K)
Rotational constants (GHz): 0.237, 0.144, 0.107

## CN(/C=N\O)c1cnc(NS(=O)(=O)c2cc([P@@](C)CN)ns2)cn1, C11H16N7O3PS2

Frequencies (harmonic, cm-1): 14, 41, 47, 58, 63, 68, 79, 92, 100, 120, 127, 146, 155, 165, 166, 176, 207, 218, 232, 251, 266, 289, 296, 306, 329, 336, 354, 370, 406, 413, 426, 438, 453, 470, 513, 520, 564, 574, 597, 613, 651, 652, 668, 686, 717, 731, 742, 791, 793, 802, 818, 872, 877, 881, 894, 896, 913, 920, 922, 925, 940, 948, 1038, 1052, 1071, 1093, 1125, 1136, 1146, 1167, 1201, 1218, 1255, 1287, 1304, 1311, 1322, 1329, 1344, 1354, 1368, 1388, 1392, 1408, 1436, 1455, 1461, 1467, 1471, 1476, 1492, 1518, 1521, 1542, 1586, 1639, 1660, 1697, 3039, 3046, 3050, 3112, 3121, 3128, 3142, 3158, 3185, 3206, 3208, 3232, 3496, 3538, 3584, 3827
Zero-point energy: 8.053 eV
Entropy at 298.15 K (vibrations below 60 cm^-1 counted as 60): 699.2 J/(mol K)
Rotational constants (GHz): 0.275, 0.178, 0.139

## CN(/C=N/c1nc[nH]n1)[C@@H](c1nccc(S)c1NN)[Si](C)(C)C, C13H22N8SSi

Frequencies (harmonic, cm-1): 16, 32, 39, 48, 65, 74, 95, 103, 110, 123, 132, 141, 147, 154, 169, 174, 180, 197, 214, 222, 229, 234, 253, 264, 276, 287, 330, 354, 365, 374, 412, 425, 490, 502, 504, 514, 551, 582, 600, 628, 637, 669, 685, 693, 705, 719, 720, 772, 779, 781, 797, 807, 837, 841, 863, 869, 871, 871, 879, 916, 941, 961, 971, 993, 1007, 1016, 1079, 1101, 1105, 1118, 1152, 1159, 1173, 1178, 1202, 1248, 1273, 1281, 1286, 1291, 1297, 1302, 1308, 1340, 1343, 1363, 1377, 1416, 1431, 1454, 1458, 1460, 1462, 1466, 1469, 1478, 1491, 1493, 1495, 1518, 1537, 1569, 1578, 1591, 1634, 1667, 1684, 2568, 3024, 3026, 3031, 3037, 3065, 3106, 3109, 3109, 3110, 3112, 3113, 3122, 3137, 3142, 3171, 3196, 3264, 3434, 3495, 3553, 3686
Zero-point energy: 9.804 eV
Entropy at 298.15 K (vibrations below 60 cm^-1 counted as 60): 710.1 J/(mol K)
Rotational constants (GHz): 0.252, 0.187, 0.128

## CN(/C=N\c1nc[nH]n1)[C@@H](c1nccc(S)c1NN)[Si](C)(C)C, C13H22N8SSi

Frequencies (harmonic, cm-1): 23, 41, 47, 58, 67, 74, 95, 112, 118, 124, 133, 141, 148, 162, 178, 184, 193, 198, 206, 213, 221, 226, 229, 251, 256, 295, 321, 354, 363, 366, 389, 401, 456, 523, 531, 540, 551, 597, 627, 637, 667, 678, 683, 686, 698, 705, 713, 734, 768, 789, 793, 815, 831, 845, 857, 862, 864, 864, 871, 902, 911, 948, 978, 980, 989, 1000, 1063, 1093, 1096, 1108, 1132, 1150, 1167, 1183, 1200, 1224, 1261, 1277, 1281, 1281, 1284, 1296, 1300, 1308, 1311, 1334, 1401, 1428, 1446, 1456, 1459, 1464, 1467, 1471, 1472, 1482, 1484, 1492, 1496, 1521, 1537, 1546, 1562, 1596, 1614, 1674, 1702, 2683, 3023, 3025, 3026, 3039, 3096, 3097, 3099, 3102, 3112, 3116, 3118, 3132, 3140, 3145, 3171, 3197, 3266, 3414, 3456, 3558, 3682
Zero-point energy: 9.789 eV
Entropy at 298.15 K (vibrations below 60 cm^-1 counted as 60): 708.2 J/(mol K)
Rotational constants (GHz): 0.301, 0.196, 0.152